# Geometry and vibrations (calculated, isolated molecules, Å, at the energy minimum)

## COCOC(=O)[C@@H](N)OC(C)=O, C6H11NO5

23
COCOC(=O)[C@@H](N)OC(C)=O
H -1.92 -1.14 -0.24
H 0.03 -0.71 3.50
H 1.19 2.14 -0.69
H 0.95 0.58 4.32
H -1.35 0.82 -3.30
H -0.85 -0.89 -3.04
O 0.66 0.20 1.09
C 1.33 0.40 2.24
C -2.52 -1.30 -1.14
H 2.35 -0.42 0.08
O 2.51 0.63 2.29
H -2.16 -2.19 -1.66
H -0.45 0.97 3.28
O -0.27 0.49 -1.63
O 0.69 -1.55 -1.49
C 0.62 -0.40 -1.16
H -3.56 -1.43 -0.86
N 1.96 1.51 -0.50
C -1.24 0.02 -2.58
H 2.58 1.90 0.18
C 0.41 0.31 3.42
O -2.47 -0.17 -1.99
C 1.51 0.23 -0.11

Vibrational wavenumbers, cm⁻¹: 30, 35, 58, 75, 92, 114, 129, 173, 207, 214, 248, 326, 369, 402, 416, 432, 556, 565, 613, 656, 721, 762, 814, 867, 921, 957, 966, 984, 1033, 1074, 1109, 1136, 1186, 1211, 1249, 1261, 1278, 1309, 1348, 1376, 1413, 1436, 1456, 1480, 1482, 1487, 1499, 1518, 1523, 1654, 1793, 1818, 3030, 3067, 3074, 3101, 3143, 3150, 3158, 3171, 3183, 3542, 3641
Zero-point energy: 115.9 kcal/mol
Entropy at 298.15 K (vibrations below 60 cm^-1 counted as 60): 489.0 J/(mol K)
Rotational constants (GHz): 1.575, 0.525, 0.455

## FC(F)(F)Oc1ccccc1/N=N/c1cccs1, C11H7F3N2OS

25
FC(F)(F)Oc1ccccc1/N=N/c1cccs1
C 2.73 -1.35 0.80
C 4.04 -1.60 1.26
C -3.12 0.45 -1.07
N 0.21 -0.20 0.37
O -1.42 -1.15 -1.59
H 5.44 -0.59 2.64
S 3.31 0.57 2.41
C 2.21 -0.20 1.34
C -1.53 1.46 0.99
C -1.86 -0.07 -0.83
N 0.97 0.42 1.17
F -0.37 -1.99 -3.27
H 4.64 -2.44 0.96
C 4.48 -0.64 2.14
H -3.16 2.80 1.38
H -0.90 1.84 1.79
H -4.57 1.90 -0.45
F 0.24 -0.04 -2.59
C -1.05 0.42 0.20
F -1.62 -0.27 -3.62
C -2.79 1.99 0.75
C -3.58 1.49 -0.27
C -0.80 -0.86 -2.75
H -3.71 0.04 -1.87
H 2.19 -1.97 0.10

Vibrational wavenumbers, cm⁻¹: 16, 33, 39, 68, 86, 96, 123, 195, 217, 224, 285, 337, 351, 361, 466, 471, 498, 527, 544, 554, 572, 593, 635, 637, 645, 682, 719, 756, 763, 775, 791, 846, 861, 879, 892, 932, 938, 939, 977, 1006, 1054, 1055, 1099, 1122, 1169, 1188, 1206, 1237, 1260, 1265, 1269, 1299, 1304, 1332, 1378, 1433, 1480, 1506, 1521, 1547, 1636, 1645, 3193, 3207, 3220, 3222, 3223, 3242, 3255
Zero-point energy: 104.2 kcal/mol
Entropy at 298.15 K (vibrations below 60 cm^-1 counted as 60): 522.9 J/(mol K)
Rotational constants (GHz): 0.613, 0.230, 0.176

## N#Cc1noc(F)c1F, C4F2N2O

9
N#Cc1noc(F)c1F
N -1.26 -0.36 0.74
F -0.48 -1.04 -2.52
C -0.06 0.19 0.68
C -0.43 -0.62 -1.30
N 1.00 1.36 2.73
O -1.48 -0.88 -0.53
F 1.69 0.48 -1.02
C 0.52 0.05 -0.60
C 0.50 0.83 1.82

Vibrational wavenumbers, cm⁻¹: 117, 131, 273, 285, 344, 418, 492, 509, 612, 645, 697, 719, 778, 982, 1066, 1271, 1346, 1498, 1529, 1770, 2306
Zero-point energy: 25.4 kcal/mol
Entropy at 298.15 K (vibrations below 60 cm^-1 counted as 60): 350.2 J/(mol K)
Rotational constants (GHz): 3.484, 1.280, 0.936

## F[C@@H](Br)CCOC(F)(F)F, C4H5BrF4O

15
F[C@@H](Br)CCOC(F)(F)F
C 0.41 0.20 0.62
Br 0.17 2.20 -2.01
F -2.37 1.90 -1.13
F 1.33 -2.26 1.53
C -1.19 1.21 -1.05
H 1.28 0.64 0.13
H 0.61 0.09 1.69
F 0.74 -3.13 -0.35
F 2.28 -1.62 -0.29
C -0.83 1.03 0.40
O 0.14 -1.09 0.05
H -1.30 0.27 -1.58
H -1.68 0.55 0.89
C 1.11 -2.00 0.23
H -0.69 2.01 0.85

Vibrational wavenumbers, cm⁻¹: 18, 29, 81, 109, 197, 205, 294, 331, 386, 440, 445, 532, 600, 618, 627, 699, 844, 902, 973, 1068, 1099, 1118, 1133, 1199, 1217, 1266, 1292, 1311, 1322, 1352, 1422, 1445, 1475, 1528, 3060, 3075, 3118, 3134, 3150
Zero-point energy: 61.6 kcal/mol
Entropy at 298.15 K (vibrations below 60 cm^-1 counted as 60): 428.5 J/(mol K)
Rotational constants (GHz): 1.746, 0.402, 0.366

## c1ccc2c(c1)CC[C@@H]1CCCCC[C@H]1OC2, C16H22O

39
c1ccc2c(c1)CC[C@@H]1CCCCC[C@H]1OC2
C -0.77 -0.13 0.70
H -2.11 -0.63 -2.91
C 2.92 0.91 -1.17
H -3.67 -0.78 -2.12
H -0.03 0.34 2.66
H -3.02 1.54 -2.09
C 3.58 1.96 -0.54
C -0.72 -1.26 -0.36
C 2.22 0.01 0.95
H -0.57 -1.32 2.48
H -0.34 -2.17 0.13
C 3.56 2.03 0.85
H 4.10 2.71 -1.12
H -2.11 0.93 1.98
H 4.08 2.84 1.36
O 0.16 -0.95 -1.44
H 1.91 -1.06 2.76
H 2.88 1.12 2.66
C -2.47 0.87 -1.43
C 1.44 -0.97 1.78
H -0.25 0.73 0.26
H -1.42 1.16 -1.51
C -2.05 -1.62 -1.00
H -2.76 -0.57 1.39
H 1.68 -2.13 -0.71
H -4.01 0.87 0.07
H 1.99 -1.24 -2.20
H -2.85 2.16 0.21
H 1.47 -1.96 1.33
C 2.89 1.06 1.58
H -1.91 -2.55 -1.56
H -2.76 -1.85 -0.21
C 2.24 -0.06 -0.45
C -0.02 -0.52 1.98
C -2.19 0.31 1.08
H 2.94 0.85 -2.25
C 1.54 -1.17 -1.21
C -2.95 1.10 -0.00
C -2.62 -0.56 -1.94

Vibrational wavenumbers, cm⁻¹: 47, 62, 102, 129, 149, 190, 209, 272, 277, 288, 339, 363, 375, 396, 406, 423, 445, 475, 501, 537, 560, 600, 624, 668, 738, 752, 765, 781, 797, 811, 839, 865, 870, 893, 898, 922, 965, 972, 982, 993, 999, 1001, 1024, 1047, 1061, 1072, 1100, 1113, 1120, 1133, 1155, 1157, 1175, 1192, 1197, 1210, 1225, 1244, 1247, 1255, 1283, 1298, 1304, 1322, 1330, 1335, 1345, 1362, 1370, 1374, 1381, 1385, 1394, 1398, 1408, 1410, 1414, 1480, 1485, 1487, 1494, 1495, 1497, 1509, 1518, 1525, 1529, 1627, 1653, 2972, 3010, 3013, 3021, 3030, 3034, 3040, 3045, 3049, 3053, 3056, 3062, 3073, 3080, 3087, 3094, 3099, 3100, 3166, 3172, 3189, 3204
Zero-point energy: 220.3 kcal/mol
Entropy at 298.15 K (vibrations below 60 cm^-1 counted as 60): 488.0 J/(mol K)
Rotational constants (GHz): 0.839, 0.334, 0.314

## N[C@@H](F)Cc1ccco1, C6H8FNO

17
N[C@@H](F)Cc1ccco1
O -1.56 -0.48 0.54
H 1.44 -1.53 -0.28
C 1.60 0.01 1.17
F 0.82 0.48 2.25
H 2.48 1.78 0.76
H 1.15 1.47 -0.15
H 0.05 -0.05 -2.27
N 1.96 1.06 0.29
H 0.52 -1.83 1.19
C -0.42 -0.56 -0.21
C -2.53 0.04 -0.26
C -2.04 0.30 -1.50
H 2.49 -0.41 1.62
H -2.59 0.71 -2.32
H -3.49 0.16 0.19
C 0.80 -1.07 0.46
C -0.67 -0.09 -1.47

Vibrational wavenumbers, cm⁻¹: 48, 87, 110, 280, 295, 374, 415, 462, 584, 613, 648, 749, 778, 816, 834, 857, 879, 901, 929, 949, 1006, 1033, 1108, 1152, 1176, 1194, 1248, 1268, 1304, 1371, 1383, 1432, 1453, 1468, 1548, 1638, 1667, 3075, 3096, 3132, 3256, 3268, 3294, 3522, 3620
Zero-point energy: 86.2 kcal/mol
Entropy at 298.15 K (vibrations below 60 cm^-1 counted as 60): 376.1 J/(mol K)
Rotational constants (GHz): 3.317, 1.140, 1.017